**Geometry of CO[C@]12[C@H](CCC[C@H](N)C1(O)O)C[C@H]2C(C)(C)C, C14H27NO3, calculated (isolated molecules, Å, at the energy minimum)**

Rotational constants (GHz): 0.572, 0.368, 0.356

45
CO[C@]12[C@H](CCC[C@H](N)C1(O)O)C[C@H]2C(C)(C)C C14H27NO3
C -1.63 -1.61 0.22
H 2.24 -0.32 1.55
H -0.41 0.62 -2.81
H 2.03 2.80 -0.98
H 0.82 -0.24 3.51
H -1.40 0.37 2.30
H -1.00 0.92 0.30
H 2.47 -2.31 -1.25
C 0.45 -0.74 2.61
C 0.04 1.04 -0.02
O 1.78 -0.36 -0.94
C 0.88 1.40 1.22
C 0.69 -0.38 -0.01
H -0.08 3.73 0.16
H -1.67 3.09 -0.28
H -3.14 -2.98 0.07
H 0.48 -1.35 -2.09
C -1.76 -1.70 1.74
C -0.87 1.49 -2.34
H -0.15 -3.45 0.07
H -1.00 2.25 -3.10
C -0.67 3.30 -0.65
H -1.43 -0.78 3.62
H -0.75 4.05 -1.44
C 1.18 -0.10 1.44
C 1.37 2.42 -1.76
O -0.35 -1.69 -1.72
H 0.73 -1.79 2.69
H -2.83 -1.69 1.96
H 1.78 1.96 0.98
H 1.24 3.21 -2.50
H -1.39 -2.68 2.04
H -2.31 -2.77 -1.32
C -1.08 -0.64 2.60
N -2.22 -2.84 -0.32
C -0.00 2.03 -1.20
C -0.19 -1.60 -0.32
H -2.13 -0.71 -0.14
H 1.86 1.58 -2.24
H 3.03 -1.55 0.24
H 3.66 -0.98 -1.32
H 0.35 1.90 2.03
C 2.78 -1.37 -0.80
H -1.85 1.19 -1.97
O 0.49 -2.73 0.18